Conformers (computed, isolated molecules, atoms numbered as in the SMILES, hydrogens last, ±0.1 kcal/mol):

O=C1O[C@H](CO)C[C@H]1F

conformer: shape | ΔE (kcal/mol)
- 1: O3-C4-C5-O6 -61°; C4-C5-O6-H13 67° | 0.00
- 2: O3-C4-C5-O6 -63°; C4-C5-O6-H13 84° | 0.28
- 3: O3-C4-C5-O6 -70°; C4-C5-O6-H13 160° | 0.74
- 4: O3-C4-C5-O6 64°; C4-C5-O6-H13 -59° | 0.90
- 5: O3-C4-C5-O6 59°; C4-C5-O6-H13 -56° | 1.57

O=C1O[C@H](CO)C[C@@H]1F

- 1: O3-C4-C5-O6 -62°; C4-C5-O6-H13 66° | 0.00
- 2: O3-C4-C5-O6 63°; C4-C5-O6-H13 -61° | 0.54
- 3: O3-C4-C5-O6 61°; C4-C5-O6-H13 -60° | 0.92
- 4: O3-C4-C5-O6 175°; C4-C5-O6-H13 178° | 1.80
- 5: O3-C4-C5-O6 180°; C4-C5-O6-H13 -177° | 1.96

O=C1O[C@H](CO)C[C@H]1O

- 1: O3-C4-C5-O6 -63°; C4-C5-O6-H13 80°; C7-C8-O9-H17 156° | 0.00
- 2: O3-C4-C5-O6 -60°; C4-C5-O6-H13 66°; C7-C8-O9-H17 171° | 0.51
- 3: O3-C4-C5-O6 63°; C4-C5-O6-H13 -58°; C7-C8-O9-H17 170° | 1.19
- 4: O3-C4-C5-O6 177°; C4-C5-O6-H13 -173°; C7-C8-O9-H17 149° | 1.82

O=C1O[C@H](CO)C[C@@H]1O

- 1: O3-C4-C5-O6 -61°; C4-C5-O6-H13 65°; C7-C8-O9-H17 -145° | 0.00
- 2: O3-C4-C5-O6 63°; C4-C5-O6-H13 -62°; C7-C8-O9-H17 -147° | 0.25
- 3: O3-C4-C5-O6 -58°; C4-C5-O6-H13 80°; C7-C8-O9-H17 -50°; hydrogen bond O9-H···O6 1.94 Å | 1.53
- 4: O3-C4-C5-O6 179°; C4-C5-O6-H13 -177°; C7-C8-O9-H17 -146° | 1.91

O=C1O[C@H](CO)C[C@H]1c1ccccc1

- 1: O3-C4-C5-O6 -63°; C4-C5-O6-H18 77°; C7-C8-C9-C10 -106° | 0.00
- 2: O3-C4-C5-O6 -60°; C4-C5-O6-H18 64°; C7-C8-C9-C10 4° | 0.01
- 3: O3-C4-C5-O6 63°; C4-C5-O6-H18 -58°; C7-C8-C9-C10 -79° | 0.25
- 4: O3-C4-C5-O6 58°; C4-C5-O6-H18 -54°; C7-C8-C9-C10 73° | 0.41
- 5: O3-C4-C5-O6 -70°; C4-C5-O6-H18 156°; C7-C8-C9-C10 -98° | 0.79

O=C1O[C@H](CO)C[C@@H]1c1ccccc1

- 1: O3-C4-C5-O6 -60°; C4-C5-O6-H18 64°; C7-C8-C9-C10 -67° | 0.00
- 2: O3-C4-C5-O6 62°; C4-C5-O6-H18 -58°; C7-C8-C9-C10 96° | 0.47
- 3: O3-C4-C5-O6 63°; C4-C5-O6-H18 -58°; C7-C8-C9-C10 9° | 0.93
- 4: O3-C4-C5-O6 58°; C4-C5-O6-H18 -56°; C7-C8-C9-C10 59° | 1.48
- 5: O3-C4-C5-O6 63°; C4-C5-O6-H18 -59°; C7-C8-C9-C10 44° | 1.54